## Calculated tautomers (isolated molecules, 298.15 K, machine-learned potential, ±1.7 kJ/mol)

tautomer A: tautomer B, ΔH (A to B) (kJ/mol), ΔG (A to B) (kJ/mol)
- CS(=O)CSC(O)=CN: CS(=O)CSC(=O)CN, -26, -32
- CS(=O)CSC(O)C=N: CS(=O)CSC(=O)CN, -54, -61